Calculated positions (Å), a relaxed molecule. Atoms in the order of the SMILES, hydrogens last

## N#C[C@H](CCC(=O)O)C1CC1

22
N#C[C@H](CCC(=O)O)C1CC1
N 3.033 0.500 0.562
C 1.912 0.223 0.501
C 0.477 -0.083 0.415
C -0.303 1.169 -0.004
C 0.103 1.718 -1.361
C -0.287 0.813 -2.496
O -0.893 -0.224 -2.394
O 0.114 1.305 -3.682
C -0.028 -0.646 1.721
C 0.148 -2.107 2.003
C -1.215 -1.563 1.672
H 0.353 -0.844 -0.358
H -0.161 1.942 0.753
H -1.360 0.904 -0.014
H 1.179 1.892 -1.420
H -0.368 2.685 -1.545
H -0.177 0.674 -4.353
H 0.043 0.029 2.565
H 0.344 -2.405 3.020
H 0.649 -2.699 1.250
H -1.621 -1.787 0.697
H -1.941 -1.496 2.466

Double bond: C6=O7
Triple bond: N1#C2

C3 [C@H]: H12, C4, C9 anticlockwise seen from C2